Electron affinities of radicals (calculated, gas phase, 298.15 K, from a machine-learned potential, ±2 kJ/mol)

| radical | anion | electron affinity (kJ/mol) |
| --- | --- | --- |
| N#C[CH]C1C=CC(CO)C=C1 | N#C[CH-]C1C=CC(CO)C=C1 | 178.8 |
| N#CCC1C=CC(C[O])C=C1 | N#CCC1C=CC(C[O-])C=C1 | 245.0 |